**Enthalpies of isomers of C7H13NO2S2, computed (isolated molecules, 298.15 K, machine-learned potential, ±0.2 kcal/mol)**

isomer,enthalpy above the lowest of these (kcal/mol)
NS(=O)(=O)[C@H]1C[C@H]2CSCC[C@@H]21,3.4
NS(=O)(=O)[C@H]1C[C@@H]2CSCC[C@H]21,5.4
NS(=O)(=O)[C@H]1C[C@@H]2CSCC[C@@H]21,0.0
NS(=O)(=O)[C@H]1C[C@H]2CSCC[C@H]21,2.9